## Computed conformers (gas phase, atoms numbered as in the SMILES, hydrogens last, from a machine-learned potential, ±0.1 kcal/mol)

### CS[C@@H]1C(=O)N[C@H]1[C@@H]1CO1

| conformer | shape | relative energy (kcal/mol) |
| --- | --- | --- |
| 1 | C1-S2-C3-C4 -71°; N6-C7-C8-C9 23° | 0.00 |
| 2 | C1-S2-C3-C4 -72°; N6-C7-C8-C9 141° | 0.67 |
| 3 | C1-S2-C3-C4 -70°; N6-C7-C8-C9 -104° | 1.10 |
| 4 | C1-S2-C3-C4 173°; N6-C7-C8-C9 -107° | 1.22 |

### OCCOB(O)[C@@H]1C[C@@H]1C(F)(F)F

| conformer | shape | relative energy (kcal/mol) |
| --- | --- | --- |
| 1 | H14-O1-C2-C3 -164°; O1-C2-C3-O4 78°; C2-C3-O4-B5 -84°; C3-O4-B5-O6 17°; O4-B5-O6-H19 12°; hydrogen bond O6-H···O1 1.87 Å | 0.00 |
| 2 | H14-O1-C2-C3 57°; O1-C2-C3-O4 -64°; C2-C3-O4-B5 158°; C3-O4-B5-O6 5°; O4-B5-O6-H19 -2° | 0.71 |
| 3 | H14-O1-C2-C3 69°; O1-C2-C3-O4 -64°; C2-C3-O4-B5 116°; C3-O4-B5-O6 177°; O4-B5-O6-H19 175° | 1.23 |
| 4 | H14-O1-C2-C3 -73°; O1-C2-C3-O4 -177°; C2-C3-O4-B5 -148°; C3-O4-B5-O6 178°; O4-B5-O6-H19 177° | 4.82 |

### OCCOB(O)[C@@H]1C[C@H]1C(F)(F)F

| conformer | shape | relative energy (kcal/mol) |
| --- | --- | --- |
| 1 | H14-O1-C2-C3 -55°; O1-C2-C3-O4 61°; C2-C3-O4-B5 173°; C3-O4-B5-O6 -1°; O4-B5-O6-H19 179° | 0.00 |
| 2 | H14-O1-C2-C3 174°; O1-C2-C3-O4 -68°; C2-C3-O4-B5 124°; C3-O4-B5-O6 9°; O4-B5-O6-H19 -179° | 1.53 |
| 3 | H14-O1-C2-C3 180°; O1-C2-C3-O4 -180°; C2-C3-O4-B5 -176°; C3-O4-B5-O6 0°; O4-B5-O6-H19 0° | 3.47 |
| 4 | H14-O1-C2-C3 -174°; O1-C2-C3-O4 -178°; C2-C3-O4-B5 87°; C3-O4-B5-O6 1°; O4-B5-O6-H19 0° | 3.84 |
| 5 | H14-O1-C2-C3 173°; O1-C2-C3-O4 -67°; C2-C3-O4-B5 -84°; C3-O4-B5-O6 0°; O4-B5-O6-H19 -180° | 4.31 |

### C=C[C@@H](F)O/C=C/P(C)C

| conformer | shape | relative energy (kcal/mol) |
| --- | --- | --- |
| 1 | C1-C2-C3-F4 114°; C2-C3-O5-C6 167°; C3-O5-C6-C7 10°; C6-C7-P8-C9 -131° | 0.00 |
| 2 | C1-C2-C3-F4 7°; C2-C3-O5-C6 166°; C3-O5-C6-C7 10°; C6-C7-P8-C9 -131° | 0.33 |
| 3 | C1-C2-C3-F4 113°; C2-C3-O5-C6 169°; C3-O5-C6-C7 173°; C6-C7-P8-C9 127° | 0.58 |
| 4 | C1-C2-C3-F4 7°; C2-C3-O5-C6 167°; C3-O5-C6-C7 176°; C6-C7-P8-C9 130° | 0.83 |
| 5 | C1-C2-C3-F4 116°; C2-C3-O5-C6 167°; C3-O5-C6-C7 11°; C6-C7-P8-C9 -14° | 1.56 |

### C=C[C@@H](F)O/C=C\P(C)C

| conformer | shape | relative energy (kcal/mol) |
| --- | --- | --- |
| 1 | C1-C2-C3-F4 114°; C2-C3-O5-C6 169°; C3-O5-C6-C7 -178°; C6-C7-P8-C9 -166° | 0.00 |
| 2 | C1-C2-C3-F4 7°; C2-C3-O5-C6 166°; C3-O5-C6-C7 180°; C6-C7-P8-C9 -65° | 0.09 |
| 3 | C1-C2-C3-F4 117°; C2-C3-O5-C6 171°; C3-O5-C6-C7 -171°; C6-C7-P8-C9 58° | 0.12 |
| 4 | C1-C2-C3-F4 -124°; C2-C3-O5-C6 172°; C3-O5-C6-C7 -174°; C6-C7-P8-C9 169° | 0.39 |
| 5 | C1-C2-C3-F4 -143°; C2-C3-O5-C6 -63°; C3-O5-C6-C7 156°; C6-C7-P8-C9 171° | 0.50 |

### N#Cc1ccc([C@@H](O)CCl)cc1

| conformer | shape | relative energy (kcal/mol) |
| --- | --- | --- |
| 1 | C5-C6-C7-O8 -24°; C6-C7-O8-H16 173°; C6-C7-C9-Cl10 179° | 0.00 |
| 2 | C5-C6-C7-O8 -14°; C6-C7-O8-H16 81°; C6-C7-C9-Cl10 -68° | 1.36 |
| 3 | C5-C6-C7-O8 -40°; C6-C7-O8-H16 -56°; C6-C7-C9-Cl10 65° | 1.67 |
| 4 | C5-C6-C7-O8 151°; C6-C7-O8-H16 -71°; C6-C7-C9-Cl10 171° | 2.31 |
| 5 | C5-C6-C7-O8 146°; C6-C7-O8-H16 -171°; C6-C7-C9-Cl10 67° | 2.60 |